## Bonds broken and formed, computed (isolated molecules, 298.15 K, bond dissociation enthalpies in kcal/mol, ±0.6 kcal/mol)

CN(C)Cc1cccc(N[N+](=O)[O-])c1 + Cl → O=[N+]([O-])Nc1cccc(Cl)c1 + CN(C)C: ΔH 10.3 kcal/mol
  broken: C-C in CN(C)Cc1cccc(N[N+](=O)[O-])c1 96.2, Cl-H in Cl 103.0
  formed: C-Cl in O=[N+]([O-])Nc1cccc(Cl)c1 96.5, C-H in CN(C)C 92.4

CN(C)Cc1cccc([N+](=O)[O-])c1 + N → CN + CNCc1cccc([N+](=O)[O-])c1: ΔH 7.7 kcal/mol
  broken: C-N in CN(C)Cc1cccc([N+](=O)[O-])c1 79.3, N-H in N 107.2
  formed: C-N in CN 84.2, N-H in CNCc1cccc([N+](=O)[O-])c1 94.6